**Calculated reaction enthalpies from bond strengths (gas phase, 298.15 K, bond dissociation enthalpies in kJ/mol, ±3 kJ/mol)**

COc1ccc(CN=Cc2cccs2)cc1 + CCl -> C + COc1ccc(C(Cl)N=Cc2cccs2)cc1: ΔH -28 kJ/mol
  broken: H-C in COc1ccc(CN=Cc2cccs2)cc1 301, C-Cl in CCl 350
  formed: H-C in C 438, C-Cl in COc1ccc(C(Cl)N=Cc2cccs2)cc1 241